A distorted molecule: calculated positions (Å) and forces (kcal/mol/Å, ±0.2); atoms in the order of the SMILES, hydrogens last

## C[S@@](=O)[C@@H](Cl)C[Si](C)(C)C

Energy above the relaxed shape: 7.2 kcal/mol

atom x y z Fx Fy Fz
C1 -3.303 -0.283 -2.295 -33.6 6.6 -1.5
S2 -1.691 -1.004 -2.346 34.8 16.1 -36.9
O3 -0.889 -0.218 -3.394 -28.0 -23.3 36.3
C4 -1.108 -0.396 -0.713 3.9 17.0 -23.3
Cl5 -2.009 -1.245 0.497 -10.9 -13.2 19.8
C6 0.374 -0.584 -0.615 20.4 -17.4 -10.4
Si7 1.203 0.157 0.924 -1.0 -18.2 0.2
C8 1.058 -1.017 2.397 1.7 15.1 0.1
C9 2.995 0.400 0.512 14.4 -42.5 61.3
C10 0.376 1.774 1.281 7.0 19.0 8.0
H11 -3.831 -0.519 -3.239 10.3 -1.0 11.2
H12 -3.900 -0.673 -1.446 10.9 1.6 -11.1
H13 -3.249 0.805 -2.220 5.7 -1.8 0.4
H14 -1.395 0.650 -0.671 0.0 4.2 0.3
H15 0.580 -1.685 -0.696 -0.1 19.2 3.0
H16 0.863 -0.116 -1.509 -12.5 -6.4 13.1
H17 1.415 -2.017 2.148 0.4 1.5 0.9
H18 0.006 -1.084 2.691 5.0 -1.5 2.9
H19 1.658 -0.615 3.241 -8.9 -7.2 -8.9
H20 3.548 0.795 1.402 -10.8 -5.0 -14.4
H21 3.132 1.056 -0.258 9.0 41.4 -49.4
H22 3.506 -0.551 0.257 -8.9 9.4 1.3
H23 0.879 2.269 2.134 -5.9 -5.3 -7.3
H24 -0.668 1.645 1.552 -3.2 -0.8 1.3
H25 0.421 2.491 0.447 0.3 -7.3 3.0